Relaxed molecules: calculated positions (Å); atoms in no particular order

{"atoms": ["C", "O", "C", "H", "H", "C", "C", "H", "H", "H", "H", "C", "O", "O", "H", "H"],
 "positions": [[-0.626, -1.601, -1.023], [-1.323, -2.512, -1.219], [0.192, -0.592, -0.819], [-0.874, 1.172, 2.542], [-0.286, 0.333, -2.703], [-0.648, 0.31, 1.923], [0.999, -0.5, 0.445], [-0.558, -0.577, 2.556], [-0.07, 1.852, -0.359], [-1.455, 0.158, 1.204], [1.267, 0.798, -2.004], [0.221, 0.575, -1.771], [0.58, 0.579, 1.272], [-0.421, 1.723, -1.247], [0.966, -1.438, 1.007], [2.036, -0.279, 0.195]]}

SMILES: COCC(=C=O)CO


{"atoms": ["C", "C", "H", "C", "C", "C", "O", "H", "C", "H", "N", "C", "H", "C", "H", "C", "H", "H", "H", "C", "H"],
 "positions": [[-0.893, 0.49, 1.879], [0.356, -1.09, 0.379], [-0.923, 0.419, -1.496], [0.953, -1.649, 1.419], [-2.024, 1.747, -0.229], [-0.557, 0.034, 0.6], [1.479, -2.148, 2.325], [-0.479, 0.026, 2.765], [0.648, -1.659, -0.99], [1.067, -2.661, -0.887], [-2.349, 2.187, 0.987], [-1.775, 1.55, 2.015], [2.099, 0.657, -0.449], [1.574, -0.834, -1.843], [2.873, 0.793, -2.123], [2.215, 0.263, -1.449], [-2.486, 2.266, -1.06], [-0.303, -1.796, -1.514], [1.712, -1.199, -2.855], [-1.148, 0.698, -0.477], [-2.039, 1.907, 3.002]]}

SMILES: C=CCC(=C=O)c1ccncc1